Vibrations, computed (gas phase, harmonic):

CN(O)[C@]1(OC(F)(F)F)[C@@H](/C=N/O)[C@@H]2CCN[C@@H]21, C9H14F3N3O3:

Frequencies (harmonic, cm-1): 47, 48, 62, 89, 101, 152, 160, 173, 182, 197, 226, 234, 258, 264, 311, 337, 348, 381, 404, 420, 428, 480, 501, 537, 582, 611, 624, 636, 650, 679, 717, 761, 814, 857, 869, 877, 901, 923, 928, 957, 960, 984, 996, 1027, 1041, 1090, 1095, 1123, 1135, 1159, 1161, 1190, 1203, 1215, 1222, 1236, 1241, 1249, 1255, 1272, 1277, 1292, 1326, 1332, 1352, 1367, 1381, 1451, 1455, 1460, 1479, 1488, 1492, 1513, 1528, 1696, 3047, 3049, 3070, 3099, 3105, 3109, 3125, 3129, 3142, 3150, 3166, 3531, 3633, 3844
Zero-point energy: 656.0 kJ/mol
Entropy at 298.15 K (vibrations below 60 cm^-1 counted as 60): 545.2 J/(mol K)
Rotational constants (GHz): 0.463, 0.405, 0.286

CP(C)[C@H]1CC[C@](OCc2c[nH]cn2)(C(F)(F)F)[C@@H]1B(O)O, C12H19BF3N2O3P:

Frequencies (harmonic, cm-1): 18, 39, 59, 65, 70, 94, 104, 112, 128, 134, 156, 165, 192, 198, 214, 223, 229, 236, 268, 272, 289, 317, 319, 339, 372, 397, 425, 505, 520, 536, 546, 552, 567, 586, 612, 645, 658, 681, 687, 694, 726, 738, 751, 773, 802, 824, 837, 844, 874, 880, 914, 925, 948, 955, 962, 964, 987, 998, 1018, 1023, 1043, 1070, 1085, 1098, 1136, 1151, 1157, 1165, 1171, 1180, 1206, 1223, 1250, 1252, 1262, 1284, 1287, 1316, 1322, 1326, 1334, 1343, 1349, 1370, 1378, 1400, 1411, 1463, 1466, 1472, 1477, 1478, 1484, 1496, 1507, 1512, 1539, 1610, 3017, 3021, 3024, 3025, 3052, 3070, 3075, 3102, 3109, 3110, 3124, 3126, 3131, 3145, 3271, 3284, 3505, 3677, 3892
Zero-point energy: 848.1 kJ/mol
Entropy at 298.15 K (vibrations below 60 cm^-1 counted as 60): 646.9 J/(mol K)
Rotational constants (GHz): 0.300, 0.243, 0.180

CP(C)[C@H]1CC[C@@](OCc2c[nH]cn2)(C(F)(F)F)[C@H]1B(O)O, C12H19BF3N2O3P:

Frequencies (harmonic, cm-1): 17, 31, 39, 44, 54, 66, 71, 85, 119, 128, 146, 161, 188, 190, 198, 211, 216, 247, 260, 272, 281, 284, 305, 332, 344, 388, 399, 444, 486, 504, 522, 533, 552, 585, 597, 621, 647, 679, 682, 690, 727, 733, 758, 764, 783, 801, 824, 835, 846, 871, 876, 917, 947, 954, 964, 973, 989, 992, 1009, 1037, 1039, 1045, 1059, 1088, 1096, 1132, 1138, 1152, 1188, 1200, 1217, 1220, 1239, 1256, 1265, 1280, 1284, 1298, 1302, 1315, 1318, 1329, 1350, 1357, 1377, 1399, 1428, 1439, 1466, 1468, 1475, 1477, 1480, 1481, 1507, 1524, 1529, 1622, 3016, 3019, 3021, 3022, 3057, 3064, 3081, 3088, 3106, 3110, 3113, 3120, 3128, 3145, 3263, 3296, 3681, 3852, 3895
Zero-point energy: 844.2 kJ/mol
Entropy at 298.15 K (vibrations below 60 cm^-1 counted as 60): 667.4 J/(mol K)
Rotational constants (GHz): 0.330, 0.195, 0.147

CP(C)[C@H]1CC[C@@](OCc2c[nH]cn2)(C(F)(F)F)[C@@H]1B(O)O, C12H19BF3N2O3P:

Frequencies (harmonic, cm-1): 19, 21, 32, 41, 60, 75, 84, 95, 108, 113, 124, 160, 187, 202, 205, 209, 227, 245, 269, 270, 288, 299, 320, 344, 354, 383, 397, 440, 508, 520, 525, 544, 560, 594, 618, 652, 673, 688, 692, 723, 728, 749, 758, 769, 778, 809, 833, 844, 852, 877, 887, 917, 948, 958, 971, 980, 992, 1000, 1019, 1028, 1035, 1050, 1068, 1088, 1095, 1120, 1135, 1142, 1175, 1193, 1213, 1222, 1235, 1259, 1274, 1279, 1293, 1314, 1316, 1328, 1330, 1337, 1351, 1360, 1363, 1401, 1424, 1460, 1469, 1471, 1472, 1478, 1481, 1488, 1505, 1514, 1533, 1625, 3016, 3022, 3026, 3027, 3035, 3035, 3074, 3086, 3103, 3110, 3112, 3124, 3130, 3138, 3265, 3280, 3680, 3763, 3878
Zero-point energy: 845.6 kJ/mol
Entropy at 298.15 K (vibrations below 60 cm^-1 counted as 60): 663.0 J/(mol K)
Rotational constants (GHz): 0.307, 0.199, 0.163